Calculated proton affinities (gas phase, 298.15 K, machine-learned potential, ±0.5 kcal/mol)

O=C1CC(Cl)CCN1c1ccccc1

ion formed: atom | proton affinity (kcal/mol)
[OH+]=C1CC(Cl)CCN1c1ccccc1: O | 220.4

O=C1CC(F)CCN1Br

[OH+]=C1CC(F)CCN1Br: O | 211.0

O=C1CC(F)CCN1C(F)(F)F

[OH+]=C1CC(F)CCN1C(F)(F)F: O | 202.6

O=C1CC(O)CCN1

OC1CCNC(=[OH+])C1: O | 218.1

O=C1CC(O)CCN1Br

OC1CCN(Br)C(=[OH+])C1: O | 214.7
O=C1CC([OH2+])CCN1Br: O | 184.1

O=C1CC(O)CCN1C(F)(F)F

OC1CCN(C(F)(F)F)C(=[OH+])C1: O | 206.7
O=C1CC([OH2+])CCN1C(F)(F)F: O | 182.8

O=C1CC(O)CCN1C1CC1

OC1CCN(C2CC2)C(=[OH+])C1: O | 224.1
O=C1CC([OH2+])CCN1C1CC1: O | 191.9

O=C1CC(O)CCN1CO

OCN1CCC(O)CC1=[OH+]: O | 217.8